Reaction energies, computed (gas phase, 298.15 K, ±0.7 kcal/mol)

reaction                                          type                             heat of reaction (kcal/mol)
CC(N)CBr + N -> CC(N)CN + Br                      exchange of bromine for amino    5.4
NCOC(=O)c1cccc(O)c1 + C -> Cc1cccc(O)c1 + NCOC=O  exchange of groups with methane  10.2
C=CCSSCOC(F)(F)F + C -> C=CC + CSSCOC(F)(F)F      exchange of groups with methane  3.9